Tautomeric equilibria, computed (isolated molecules, 298.15 K, ±0.5 kcal/mol)

| tautomer A | tautomer B | ΔH (A to B) (kcal/mol) | ΔG (A to B) (kcal/mol) |
| --- | --- | --- | --- |
| CC(=O)Oc1ccc(Cl)nn1 | C=C(O)Oc1ccc(Cl)nn1 | 20.8 | 21.8 |
| CC(=O)Oc1ccc(N(C)C)nn1 | C=C(O)Oc1ccc(N(C)C)nn1 | 20.9 | 22.0 |